Computed enthalpies of isomers of C14H14N4OS2 (isolated molecules, 298.15 K, machine-learned potential, ±0.3 kcal/mol)

isomer: relative enthalpy (kcal/mol)
O=C(c1cc2cnccc2nn1)[C@H]1CS[C@H]2NCS[C@H]2C1: 0.0
O=C(c1cc2cnccc2nn1)[C@H]1CS[C@@H]2NCS[C@H]2C1: 0.4
O=C(c1cc2cnccc2nn1)[C@H]1CS[C@@H]2NCS[C@@H]2C1: 1.2
O=C(c1cc2cnccc2nn1)[C@H]1CS[C@H]2NCS[C@@H]2C1: 3.2